Bond dissociation enthalpy by substituent (calculated, isolated molecules, 298.15 K, machine-learned potential, ±1.8 kJ/mol)

substituent: molecule, product, bond dissociation enthalpy (kJ/mol)
- phenyl: CC(CC(N)=O)c1ccccc1, C[CH]c1ccccc1 + [CH2]C(N)=O, 309.7
- ethynyl: C#CC(C)CC(N)=O, C#C[CH]C + [CH2]C(N)=O, 312.5
- methylthio: CSC(C)CC(N)=O, C[CH]SC + [CH2]C(N)=O, 332.7
- amino: CC(N)CC(N)=O, C[CH]N + [CH2]C(N)=O, 341.7
- isopropyl: CC(C)C(C)CC(N)=O, C[CH]C(C)C + [CH2]C(N)=O, 351.2
- cyclopropyl: CC(CC(N)=O)C1CC1, C[CH]C1CC1 + [CH2]C(N)=O, 351.7
- chloro: CC(Cl)CC(N)=O, C[CH]Cl + [CH2]C(N)=O, 354.6
- H: CCCC(N)=O, [CH2]C + [CH2]C(N)=O, 359.1
- benzyl: CC(CC(N)=O)Cc1ccccc1, C[CH]Cc1ccccc1 + [CH2]C(N)=O, 360.9
- acetoxy: CC(=O)OC(C)CC(N)=O, C[CH]OC(C)=O + [CH2]C(N)=O, 362.8
- trifluoromethyl: CC(CC(N)=O)C(F)(F)F, C[CH]C(F)(F)F + [CH2]C(N)=O, 366.7
- phosphono: CC(CC(N)=O)P(=O)(O)O, C[CH]P(=O)(O)O + [CH2]C(N)=O, 372.5